Bond strengths (calculated, gas phase, 298.15 K, ±2 kJ/mol):

**CC(C=O)C[N+](=O)[O-]**

| bond | radicals formed | bond dissociation enthalpy (kJ/mol) |
| --- | --- | --- |
| C-C | methyl radical, [CH3] + O=C[CH]C[N+](=O)[O-] | 347 |
| C-C | C[CH]C[N+](=O)[O-] + formyl radical, [CH]=O | 340 |
| C-C | C[CH]C=O + [CH2][N+](=O)[O-] | 332 |
| C-H | [CH2]C(C=O)C[N+](=O)[O-] + hydrogen atom, [H] | 428 |
| C-H | C[C](C=O)C[N+](=O)[O-] + hydrogen atom, [H] | 371 |
| C-H | CC([C]=O)C[N+](=O)[O-] + hydrogen atom, [H] | 378 |
| C-H | CC([CH][N+](=O)[O-])C=O + hydrogen atom, [H] | 409 |
| C-N | [CH2]C(C)C=O + O=[N+][O-] | 258 |

**C#CCOc1cccc(SC)c1**

| bond | radicals formed | bond dissociation enthalpy (kJ/mol) |
| --- | --- | --- |
| C-C | [C]#C + [CH2]Oc1cccc(SC)c1 | 502 |
| C-O | C#C[CH2] + CSc1cccc([O])c1 | 217 |
| C-O | C#CC[O] + CSc1c[c]ccc1 | 427 |
| C-S | C#CCOc1c[c]ccc1 + C[S] | 362 |
| C-S | C#CCOc1cccc([S])c1 + methyl radical, [CH3] | 281 |
| C-H | [C]#CCOc1cccc(SC)c1 + hydrogen atom, [H] | 558 |
| C-H | C#C[CH]Oc1cccc(SC)c1 + hydrogen atom, [H] | 361 |
| C-H | C#CCOc1[c]ccc(SC)c1 + hydrogen atom, [H] | 475 |
| C-H | C#CCOc1c[c]cc(SC)c1 + hydrogen atom, [H] | 471 |
| C-H | C#CCOc1cc[c]c(SC)c1 + hydrogen atom, [H] | 476 |
| C-H | C#CCOc1cccc(S[CH2])c1 + hydrogen atom, [H] | 393 |
| C-H | C#CCOc1[c]c(SC)ccc1 + hydrogen atom, [H] | 468 |